Calculated vibrations (isolated molecules, harmonic)

C#CCC[C@@H](O)[C@H](O)[S@](C)=O, C7H12O3S

Harmonic vibrations (cm^-1): 40, 55, 76, 122, 151, 195, 200, 248, 258, 267, 308, 315, 338, 359, 478, 488, 526, 564, 642, 653, 694, 713, 727, 755, 815, 867, 941, 955, 966, 979, 1034, 1065, 1091, 1099, 1143, 1209, 1231, 1251, 1274, 1332, 1346, 1353, 1374, 1391, 1431, 1454, 1465, 1476, 1482, 1487, 2174, 3019, 3051, 3051, 3062, 3071, 3102, 3112, 3154, 3176, 3463, 3617, 3704
Zero-point energy: 116.4 kcal/mol
Entropy at 298.15 K (vibrations below 60 cm^-1 counted as 60): 465.7 J/(mol K)
Rotational constants (GHz): 1.863, 0.510, 0.466

NC(=O)c1nc(Cl)nn1[C@@H](N)CO, C5H8ClN5O2

Harmonic vibrations (cm^-1): 44, 79, 101, 135, 159, 163, 191, 234, 282, 325, 346, 373, 382, 417, 445, 495, 515, 550, 602, 615, 653, 692, 722, 726, 802, 827, 988, 1004, 1030, 1105, 1111, 1136, 1158, 1206, 1235, 1286, 1339, 1351, 1387, 1398, 1418, 1424, 1442, 1495, 1502, 1534, 1622, 1655, 1762, 3040, 3129, 3141, 3521, 3591, 3618, 3736, 3802
Zero-point energy: 98.7 kcal/mol
Entropy at 298.15 K (vibrations below 60 cm^-1 counted as 60): 462.2 J/(mol K)
Rotational constants (GHz): 0.780, 0.622, 0.382

C=Cc1cncnc1SCc1ncc[nH]1, C10H10N4S

Harmonic vibrations (cm^-1): 30, 57, 79, 95, 125, 131, 169, 190, 244, 291, 329, 377, 407, 420, 508, 542, 608, 613, 656, 681, 705, 712, 742, 759, 765, 786, 841, 870, 873, 933, 947, 950, 997, 1004, 1015, 1051, 1097, 1128, 1133, 1157, 1165, 1196, 1218, 1231, 1274, 1308, 1322, 1325, 1405, 1407, 1442, 1450, 1466, 1491, 1514, 1572, 1587, 1607, 1677, 3086, 3152, 3153, 3162, 3176, 3185, 3248, 3261, 3286, 3600
Zero-point energy: 120.1 kcal/mol
Entropy at 298.15 K (vibrations below 60 cm^-1 counted as 60): 481.2 J/(mol K)
Rotational constants (GHz): 1.078, 0.332, 0.282

C/C(=C/[N+](=O)[O-])[C@@H]1CO1, C5H7NO3

Harmonic vibrations (cm^-1): 39, 72, 176, 203, 220, 261, 282, 366, 405, 573, 608, 729, 761, 778, 849, 872, 924, 981, 1001, 1059, 1074, 1098, 1158, 1168, 1228, 1285, 1347, 1391, 1418, 1425, 1479, 1483, 1530, 1580, 1699, 3052, 3114, 3121, 3150, 3202, 3216, 3250
Zero-point energy: 76.7 kcal/mol
Entropy at 298.15 K (vibrations below 60 cm^-1 counted as 60): 387.3 J/(mol K)
Rotational constants (GHz): 3.266, 1.081, 0.858

CC(=O)N[C@@H](CC(C)C)C(=O)NCCl, C9H17ClN2O2

Harmonic vibrations (cm^-1): 31, 34, 48, 57, 71, 85, 97, 132, 152, 196, 228, 239, 255, 290, 307, 329, 365, 378, 399, 446, 453, 499, 568, 614, 640, 662, 698, 753, 794, 813, 839, 926, 952, 954, 985, 1002, 1010, 1034, 1057, 1063, 1109, 1120, 1161, 1180, 1216, 1228, 1262, 1279, 1282, 1329, 1338, 1364, 1370, 1396, 1408, 1412, 1415, 1430, 1480, 1482, 1483, 1492, 1493, 1506, 1514, 1518, 1548, 1577, 1716, 1772, 3025, 3028, 3032, 3040, 3060, 3084, 3094, 3096, 3104, 3111, 3127, 3129, 3146, 3151, 3205, 3480, 3643
Zero-point energy: 165.7 kcal/mol
Entropy at 298.15 K (vibrations below 60 cm^-1 counted as 60): 547.3 J/(mol K)
Rotational constants (GHz): 0.749, 0.411, 0.305